## Computed vibrations of CN(C)[C@H]1CC[C@@H](c2ccccc2)C1=O, C13H17NO (isolated molecules, harmonic)

Harmonic vibrations (cm^-1): 27, 48, 51, 86, 126, 178, 208, 239, 242, 264, 315, 348, 374, 401, 412, 452, 494, 515, 562, 597, 628, 651, 682, 714, 766, 801, 844, 864, 877, 911, 931, 947, 972, 993, 1009, 1017, 1028, 1051, 1053, 1068, 1091, 1101, 1123, 1154, 1172, 1176, 1193, 1199, 1203, 1216, 1234, 1280, 1291, 1303, 1320, 1332, 1345, 1350, 1363, 1376, 1445, 1476, 1487, 1491, 1498, 1500, 1505, 1518, 1524, 1534, 1632, 1653, 1798, 2950, 2956, 2976, 3035, 3048, 3070, 3090, 3092, 3121, 3128, 3141, 3150, 3164, 3173, 3184, 3194, 3206
Zero-point energy: 173.4 kcal/mol
Entropy at 298.15 K (vibrations below 60 cm^-1 counted as 60): 486.7 J/(mol K)
Rotational constants (GHz): 1.105, 0.407, 0.375